Distorted molecules: computed positions (Å) and forces (eV/Å, ±0.009); atoms in the order of the SMILES, hydrogens last

C(=C/C1CC1)/C=C/C=C/c1ccco1:

Energy above the relaxed shape: 0.287 eV

| atom | x (Å) | y (Å) | z (Å) | Fx (eV/Å) | Fy (eV/Å) | Fz (eV/Å) |
| --- | --- | --- | --- | --- | --- | --- |
| C1 | 0.728 | 2.646 | -0.182 | 0.006 | -0.017 | -0.008 |
| C2 | 1.310 | 3.228 | -1.246 | -0.003 | 0.020 | 0.004 |
| C3 | 1.540 | 2.550 | -2.548 | -0.011 | -0.016 | -0.024 |
| C4 | 2.658 | 1.545 | -2.689 | -0.005 | -0.013 | 0.012 |
| C5 | 2.761 | 2.889 | -3.351 | 0.013 | 0.018 | -0.039 |
| C6 | 0.270 | 1.276 | -0.147 | 0.037 | 0.071 | -0.072 |
| C7 | -0.334 | 0.724 | 0.926 | 0.022 | -0.064 | -0.080 |
| C8 | -0.794 | -0.639 | 0.973 | -0.749 | 0.145 | 2.018 |
| C9 | -1.404 | -1.128 | 2.127 | 1.163 | -3.396 | -5.851 |
| C10 | -1.872 | -2.529 | 2.147 | 0.056 | 1.045 | 0.758 |
| C11 | -2.480 | -3.209 | 3.163 | -0.017 | -0.132 | -0.097 |
| C12 | -2.732 | -4.528 | 2.677 | 0.009 | -0.013 | -0.030 |
| C13 | -2.260 | -4.553 | 1.406 | -0.033 | -0.009 | 0.103 |
| O14 | -1.733 | -3.347 | 1.064 | 0.125 | 0.403 | 0.011 |
| H15 | 0.585 | 3.231 | 0.719 | 0.001 | 0.002 | 0.008 |
| H16 | 1.617 | 4.264 | -1.165 | 0.001 | -0.004 | 0.000 |
| H17 | 0.647 | 2.329 | -3.121 | 0.010 | 0.003 | 0.010 |
| H18 | 2.488 | 0.682 | -3.313 | -0.002 | -0.005 | -0.005 |
| H19 | 3.265 | 1.368 | -1.814 | 0.000 | 0.002 | 0.000 |
| H20 | 3.447 | 3.603 | -2.918 | -0.005 | 0.001 | 0.001 |
| H21 | 2.671 | 2.936 | -4.426 | 0.003 | -0.002 | 0.031 |
| H22 | 0.426 | 0.670 | -1.033 | 0.000 | 0.006 | 0.009 |
| H23 | -0.488 | 1.331 | 1.814 | 0.006 | -0.008 | -0.025 |
| H24 | -0.649 | -1.251 | 0.090 | -0.115 | -0.130 | 0.188 |
| H25 | -1.539 | -0.574 | 2.943 | -0.508 | 2.113 | 3.086 |
| H26 | -2.717 | -2.810 | 4.133 | 0.004 | 0.006 | 0.006 |
| H27 | -3.197 | -5.345 | 3.198 | -0.015 | -0.028 | 0.005 |
| H28 | -2.224 | -5.311 | 0.648 | 0.006 | -0.001 | -0.018 |

Bond to hydrogen, length, relaxed length, force on H away from its neighbour:
C1–H15 1.084 1.084 0.008
C2–H16 1.084 1.084 -0.004
C3–H17 1.084 1.084 -0.014
C4–H18 1.078 1.078 0.007
C4–H19 1.080 1.080 0.000
C5–H20 1.081 1.081 -0.002
C5–H21 1.080 1.080 -0.031
C6–H22 1.085 1.085 -0.011
C7–H23 1.087 1.087 -0.026
C8–H24 1.084 1.084 -0.095
C9–H25 0.995 1.083 3.774
C11–H26 1.075 1.075 0.007
C12–H27 1.075 1.075 0.030
C13–H28 1.073 1.073 0.014

C[S@](=O)[C@@H](C#N)CCO:

Energy above the relaxed shape: 0.965 eV

| atom | x (Å) | y (Å) | z (Å) | Fx (eV/Å) | Fy (eV/Å) | Fz (eV/Å) |
| --- | --- | --- | --- | --- | --- | --- |
| C1 | -1.022 | 0.346 | -1.848 | -0.009 | 0.012 | -0.013 |
| S2 | 0.636 | -0.278 | -1.570 | -0.025 | -0.024 | 0.015 |
| O3 | 0.516 | -1.727 | -1.269 | 0.083 | -0.017 | -0.039 |
| C4 | 0.961 | 0.571 | 0.040 | -0.013 | -0.022 | -0.010 |
| C5 | 1.171 | 1.977 | -0.276 | 0.009 | 0.070 | 0.000 |
| N6 | 1.276 | 3.093 | -0.566 | -0.004 | -0.045 | 0.010 |
| C7 | -0.072 | 0.395 | 1.159 | -0.140 | -0.159 | -0.278 |
| C8 | -0.404 | -1.066 | 1.467 | -2.000 | -1.359 | -2.275 |
| O9 | 0.748 | -1.876 | 1.516 | -0.534 | 0.152 | -0.122 |
| H10 | -1.686 | -0.017 | -1.070 | 0.005 | -0.005 | 0.010 |
| H11 | -0.991 | 1.434 | -1.877 | 0.005 | 0.004 | -0.007 |
| H12 | -1.330 | -0.044 | -2.815 | 0.004 | 0.007 | 0.001 |
| H13 | 1.907 | 0.122 | 0.347 | 0.007 | 0.004 | -0.006 |
| H14 | -0.981 | 0.949 | 0.926 | -0.006 | -0.001 | 0.006 |
| H15 | 0.366 | 0.860 | 2.044 | -0.009 | -0.061 | 0.046 |
| H16 | -1.328 | -1.574 | 0.520 | 2.759 | 1.570 | 2.955 |
| H17 | -0.878 | -1.107 | 2.448 | -0.171 | -0.148 | -0.213 |
| H18 | 0.895 | -2.173 | 0.609 | 0.040 | 0.023 | -0.079 |

Bond to hydrogen, length, relaxed length, force on H away from its neighbour:
C1–H10 1.085 1.085 0.006
C1–H11 1.089 1.089 0.004
C1–H12 1.087 1.087 -0.005
C4–H13 1.091 1.091 0.003
C7–H14 1.090 1.090 0.003
C7–H15 1.091 1.091 0.008
C8–H16 1.417 1.090 -4.336
C8–H17 1.090 1.090 -0.112
O9–H18 0.966 0.966 0.073